**Calculated deprotonation enthalpies (gas phase, 298.15 K, machine-learned potential, ±0.6 kcal/mol)**

CC(=O)c1cc(Cl)nc(Cl)n1

ion formed: atom | deprotonation enthalpy (kcal/mol)
[CH2-]C(=O)c1cc(Cl)nc(Cl)n1: C | 345.8

CC(=O)c1cc(N(C)C)nc(CN)n1

[CH2-]C(=O)c1cc(N(C)C)nc(CN)n1: C | 357.1
CC(=O)c1cc(N(C)C)nc(C[NH-])n1: N | 386.7

CC(=O)c1cc(N)nc(-c2ccccc2)n1

CC(=O)c1cc([NH-])nc(-c2ccccc2)n1: N | 344.4
[CH2-]C(=O)c1cc(N)nc(-c2ccccc2)n1: C | 356.7

CC(=O)c1cc(O)nc(Cl)n1

CC(=O)c1cc([O-])nc(Cl)n1: O | 323.8
[CH2-]C(=O)c1cc(O)nc(Cl)n1: C | 350.7

CC(=O)c1cc(S)nc(C=O)n1

CC(=O)c1cc([S-])nc(C=O)n1: S | 319.8
[CH2-]C(=O)c1cc(S)nc(C=O)n1: C | 347.0

CC(=O)c1cc([N+](=O)[O-])nc(C(=O)O)n1

CC(=O)c1cc([N+](=O)[O-])nc(C(=O)[O-])n1: O | 328.7
[CH2-]C(=O)c1cc([N+](=O)[O-])nc(C(=O)O)n1: C | 335.1

CC(=O)c1nc(C=O)cc(CO)n1

[CH2-]C(=O)c1nc(C=O)cc(CO)n1: C | 351.6
CC(=O)c1nc(C=O)cc(C[O-])n1: O | 355.0

CC(=O)c1nc(CN)cc(S(C)(=O)=O)n1

[CH2-]C(=O)c1nc(CN)cc(S(C)(=O)=O)n1: C | 351.0
[CH2-]S(=O)(=O)c1cc(CN)nc(C(C)=O)n1: C | 351.0